Calculated proton affinities (isolated molecules, 298.15 K, ±0.4 kcal/mol):

O=CCF

ion formed: atom, proton affinity (kcal/mol)
[OH+]=CCF: O, 178.4

O=CF

[OH+]=CF: O, 157.5

formic acid (O=CO)

OC=[OH+]: O, 177.2

O=Cc1ccncc1

O=Cc1cc[nH+]cc1: N, 216.2
[OH+]=Cc1ccncc1: O, 188.0

C#CC=S

C#CC=[SH+]: S, 190.1